Calculated positions (Å), relaxed molecules. Atoms in no particular order

{"atoms": ["O", "H", "C", "C", "H", "O", "H", "H", "P", "C", "H", "H", "H", "C", "C", "O", "H", "H", "C", "H", "H"],
 "positions": [[0.96, 1.38, 1.02], [0.06, 3.4, -0.76], [-0.28, -1.01, 1.79], [0.01, -3.34, 1.85], [0.66, -0.93, 2.36], [-0.89, -2.25, 1.97], [-0.56, -4.24, 2.06], [0.85, 3.55, -2.35], [0.76, 1.23, -1.69], [0.88, 3.03, -1.39], [-1.07, 1.57, -3.22], [-0.95, -0.24, 2.18], [1.82, 3.25, -0.9], [0.01, -0.68, 0.34], [-0.98, 1.08, -2.25], [-0.18, -1.44, -0.58], [0.43, -3.4, 0.84], [-1.23, 0.02, -2.37], [0.58, 0.72, 0.08], [-1.69, 1.55, -1.56], [0.82, -3.25, 2.58]]}

SMILES: COCC(=O)C(=O)P(C)C


{"atoms": ["H", "C", "C", "H", "B", "H", "C", "H", "N", "C", "O", "H", "C", "C", "H", "H", "C", "O", "O", "O", "C", "H", "O"],
 "positions": [[-2.65, 0.77, 1.04], [1.17, 1.05, -1.86], [-0.91, 0.11, -1.16], [0.82, -0.79, 2.46], [-0.53, -2.0, 1.84], [-1.81, -0.45, -1.39], [-1.67, -0.93, 2.01], [2.33, 2.08, -0.38], [2.15, 1.31, -2.91], [-0.67, 0.56, 0.13], [1.9, 0.88, -4.03], [-0.09, -3.81, 1.31], [1.42, 1.53, -0.58], [-1.68, 0.3, 1.2], [-0.13, 0.0, -3.18], [0.65, 1.64, 1.42], [0.49, 1.28, 0.42], [0.76, -1.69, 2.14], [-1.24, 0.35, 2.54], [-0.86, -3.24, 1.39], [0.02, 0.35, -2.17], [-2.63, -1.25, 2.39], [3.16, 1.94, -2.61]]}

SMILES: O=[N+]([O-])c1ccc([C@@H]2O[C@@H]2B(O)O)cc1